Computed heats of reaction (gas phase, 298.15 K, from a machine-learned potential, ±0.6 kcal/mol)

reaction	reaction enthalpy (kcal/mol)	Gibbs energy of reaction (kcal/mol)
C=CC(C)NC=CSC + chlorine, ClCl → C=CC(C)(Cl)NC=CSC + hydrogen chloride, Cl	-34.0	-33.0
CC(=O)OC(CS)=NO + methane, C → ethane, CC + O=COC(CS)=NO	12.3	11.8
OB(O)C1C=COC=C1 + bromine, BrBr → OB(O)C1C=COC(Br)C1Br	-28.1	-15.9
COC(C)CS + methane, C → CCOC + CCS	6.2	4.1
CC(=O)C1CNCNC1 + hydroxylamine, NO → CC(=NO)C1CNCNC1 + water, O	-10.0	-8.6
CCOc1cocn1 + chlorine, ClCl → CCOc1coc(Cl)n1 + hydrogen chloride, Cl	-25.9	-25.4
2-methylsulfinylthiophene, CS(=O)c1cccs1 + chlorine, ClCl → CS(=O)c1cc(Cl)cs1 + hydrogen chloride, Cl	-27.1	-26.7
CC(=O)OCC(C)(C)N + chlorine, ClCl → CC(C)(N)COC(=O)CCl + hydrogen chloride, Cl	-23.1	-22.0
S=CCC1CC1 + methane, C → methylcyclopropane, CC1CC1 + CC=S	2.5	0.8
CN(C)CCC#N + methane, C → acetonitrile, CC#N + CCN(C)C	1.8	0.9
CC(=O)C1(C#N)CCN1 + hydrogen cyanide, C#N → CC(O)(C#N)C1(C#N)CCN1	-13.8	-1.9
C=C(C)C(N)C(=O)NC + water, O → CNC(=O)C(N)C(C)CO	-9.8	2.2